**Bond lengths and angles, calculated (gas phase, atoms numbered as in the SMILES, hydrogens last)**

NC[C@]1(/C=N\O)C[C@@H](NN)C[C@H](Oc2n[nH]c3cccnc23)C1:

bond	length (Å)
N1-C2	1.461
C2-C3	1.540
C3-C4	1.517
C4=N5	1.276
N5-O6	1.416
C3-C7	1.539
C7-C8	1.526
C8-N9	1.461
N9-N10	1.423
C8-C11	1.526
C11-C12	1.513
C12-O13	1.439
O13-C14	1.334
C14:N15	1.314
N15:N16	1.370
N16:C17	1.354
C17:C18	1.398
C18:C19	1.379
C19:C20	1.412
C20:N21	1.324
N21:C22	1.341
C12-C23	1.518
C23-C3	1.535
C22:C14	1.433
C22:C17	1.406

angle	value (degrees)
N1-C2-C3	111.2
C2-C3-C4	109.8
C2-C3-C7	108.1
C2-C3-C23	108.9
C4-C3-C7	112.8
C4-C3-C23	108.0
C7-C3-C23	109.2
C3-C4-N5	129.9
C4-N5-O6	112.4
C3-C7-C8	114.7
C7-C8-N9	109.4
C7-C8-C11	111.1
N9-C8-C11	109.9
C8-N9-N10	114.3

NC[C@]1(/C=N/O)C[C@@H]2NC[C@H]3CCCC[C@@]32C1:

bond	length (Å)
N1-C2	1.458
C2-C3	1.532
C3-C4	1.503
C4=N5	1.272
N5-O6	1.407
C3-C7	1.580
C7-C8	1.508
C8-N9	1.458
N9-C10	1.494
C10-C11	1.530
C11-C12	1.512
C12-C13	1.543
C13-C14	1.545
C14-C15	1.548
C15-C16	1.535
C16-C17	1.543
C17-C3	1.579
C16-C8	1.527
C16-C11	1.545

angle	value (degrees)
N1-C2-C3	111.2
C2-C3-C4	106.4
C2-C3-C7	110.3
C2-C3-C17	113.2
C4-C3-C7	107.1
C4-C3-C17	113.0
C7-C3-C17	106.7
C3-C4-N5	123.3
C4-N5-O6	110.3
C3-C7-C8	96.7
C7-C8-N9	133.1
C7-C8-C16	103.4
N9-C8-C16	105.7
C8-N9-C10	97.9

NC[C@]1(/C=N\O)C[C@H]2NC[C@@H]3CCCC[C@@]32C1:

bond	length (Å)
N1-C2	1.454
C2-C3	1.546
C3-C4	1.504
C4=N5	1.278
N5-O6	1.407
C3-C7	1.538
C7-C8	1.529
C8-N9	1.470
N9-C10	1.473
C10-C11	1.524
C11-C12	1.525
C12-C13	1.526
C13-C14	1.524
C14-C15	1.524
C15-C16	1.529
C16-C17	1.541
C17-C3	1.555
C16-C8	1.541
C16-C11	1.542

angle	value (degrees)
N1-C2-C3	117.9
C2-C3-C4	107.8
C2-C3-C7	110.8
C2-C3-C17	107.6
C4-C3-C7	113.9
C4-C3-C17	112.8
C7-C3-C17	103.8
C3-C4-N5	130.5
C4-N5-O6	112.6
C3-C7-C8	104.2
C7-C8-N9	113.8
C7-C8-C16	104.3
N9-C8-C16	107.1
C8-N9-C10	108.8